Distorted molecules, calculated positions (Å) and forces (kJ/mol/Å, ±0.9). Atoms in the order of the SMILES, hydrogens last

CC(=O)/C=C\C=C/[S@](C)=O:

Energy above the relaxed shape: 111.1 kJ/mol

C1: at (1.502, -2.702, 2.559); force (307.1, -112.3, 90.1)
C2: at (0.702, -1.636, 1.951); force (470.4, -276.7, -325.4)
O3: at (-0.213, -1.209, 2.480); force (-590.7, 310.9, 327.8)
C4: at (1.153, -1.253, 0.598); force (69.2, -200.5, 276.3)
C5: at (0.739, -0.221, -0.014); force (-212.4, 465.4, -544.0)
C6: at (-0.324, 0.755, 0.319); force (63.6, -16.0, 53.7)
C7: at (-0.833, 1.755, -0.427); force (-22.8, 57.3, 75.5)
S8: at (-0.391, 2.336, -2.039); force (34.0, -80.1, 21.4)
C9: at (-2.032, 2.093, -2.697); force (136.7, 16.4, -280.5)
O10: at (0.485, 1.318, -2.683); force (-18.8, 39.4, -2.6)
H11: at (1.477, -3.671, 1.987); force (42.8, 112.4, 15.6)
H12: at (2.613, -2.300, 2.745); force (-210.2, -110.7, -74.9)
H13: at (1.136, -2.956, 3.535); force (-33.7, 10.0, 47.8)
H14: at (1.958, -1.790, 0.209); force (95.9, -90.6, -64.6)
H15: at (1.054, -0.013, -1.091); force (16.1, -44.7, 155.4)
H16: at (-0.655, 0.730, 1.338); force (-39.2, -9.1, 28.8)
H17: at (-1.548, 2.451, 0.071); force (51.1, -56.7, -47.0)
H18: at (-2.232, 1.046, -2.703); force (-43.2, -60.4, 41.1)
H19: at (-1.973, 2.401, -3.783); force (8.8, -22.6, 101.5)
H20: at (-2.714, 2.742, -2.252); force (-124.7, 68.6, 104.0)

C=C[C@H](CCO)O/C=C\CN:

Energy above the relaxed shape: 33.2 kJ/mol

C1: at (-1.620, -2.417, 1.834); force (131.9, -171.0, -135.3)
C2: at (-0.410, -2.057, 1.331); force (-188.9, 8.3, 124.1)
C3: at (0.129, -0.677, 1.377); force (-30.8, 51.0, -0.3)
C4: at (-0.894, 0.450, 1.585); force (30.5, -155.5, 243.0)
C5: at (-1.864, 0.664, 0.487); force (-85.6, 42.9, -74.9)
O6: at (-1.418, 1.629, -0.435); force (89.3, -22.5, -110.8)
O7: at (0.775, -0.488, 0.126); force (21.3, -16.1, -13.3)
C8: at (1.752, 0.443, 0.103); force (-16.9, -25.0, 52.5)
C9: at (2.234, 0.854, -1.052); force (160.0, 172.1, 7.1)
C10: at (1.699, 0.431, -2.348); force (-35.1, 6.8, -150.0)
N11: at (0.390, 1.099, -2.651); force (22.4, -168.2, 5.2)
H12: at (-2.324, -1.734, 2.227); force (-45.1, 59.4, 30.4)
H13: at (-1.949, -3.484, 1.735); force (37.4, 111.6, 29.4)
H14: at (0.277, -2.776, 0.960); force (30.1, -63.3, -38.7)
H15: at (0.883, -0.634, 2.175); force (-0.6, 8.2, -4.8)
H16: at (-1.419, 0.201, 2.558); force (40.6, 29.6, -92.8)
H17: at (-0.311, 1.319, 1.800); force (9.2, 87.0, -5.7)
H18: at (-2.819, 1.065, 0.887); force (47.2, -33.3, -16.7)
H19: at (-2.064, -0.285, -0.017); force (-18.8, 0.7, 3.4)
H20: at (-0.769, 1.235, -1.097); force (-92.0, 40.9, 84.6)
H21: at (2.134, 0.794, 1.058); force (-10.0, -7.3, -0.6)
H22: at (3.055, 1.614, -1.005); force (-83.0, -80.3, -10.2)
H23: at (1.519, -0.641, -2.339); force (-11.6, -6.3, -1.9)
H24: at (2.436, 0.631, -3.157); force (-31.4, -12.2, 48.2)
H25: at (0.536, 2.079, -2.701); force (2.2, 86.5, -34.9)
H26: at (0.022, 0.733, -3.542); force (27.8, 56.0, 63.2)